# Reaction energies (computed, gas phase, 298.15 K, ±2 to 5 kJ/mol)

reaction,ΔH (kJ/mol),ΔG (kJ/mol)
CCOc1cc[nH]n1 + O[N+](=O)[O-] -> CCOc1n[nH]cc1[N+](=O)[O-] + O,-109.5,-103.8
CCOc1cc[nH]n1 + C -> CC + COc1cc[nH]n1,24.2,21.2
CCOc1cc[nH]n1 + ClCl -> CCOc1n[nH]cc1Cl + Cl,-104.6,-103.4
CCOc1cc[nH]n1 + ClCl -> CCOc1cc(Cl)[nH]n1 + Cl,-111.4,-110.0
CCOc1cc[nH]n1 + ClCl -> CC(Cl)Oc1cc[nH]n1 + Cl,-133.6,-130.3
CCOc1cc[nH]n1 + ClCl -> ClCCOc1cc[nH]n1 + Cl,-113.9,-111.5
CCOc1cc[nH]n1 + O[N+](=O)[O-] -> CCOc1cc([N+](=O)[O-])[nH]n1 + O,-111.8,-106.0
CCOc1ccc(C=O)cc1C(C)=O + C -> C=O + CCOc1ccc(C)cc1C(C)=O,57.0,48.2
CCOc1ccc(C=O)cc1C(C)=O + CO -> CCOc1ccc(C(O)OC)cc1C(C)=O,-30.0,23.9
CCOc1ccc(C=O)cc1C(C)=O + ClCl -> CCOc1c(Cl)cc(C=O)cc1C(C)=O + Cl,-103.4,-101.5
CCOc1ccc(C=O)cc1C(C)=O + C#N -> CCOc1ccc(C(O)C#N)cc1C(C)=O,-34.1,11.8
CCOc1ccc(C=O)cc1C(C)=O + [H][H] -> CCOc1ccc(CO)cc1C(C)=O,-54.2,-19.5
CCOc1ccc(C=O)cc1C(C)=O + CN -> CCOc1ccc(C=NC)cc1C(C)=O + O,-20.6,-15.0
CCOc1ccc(C=O)cc1C(C)=O + [H][H] -> CCOc1ccc(C=O)cc1C(C)O,-60.9,-22.4
CCOc1ccc(C=O)cc1C(C)=O + ClCl -> CC(=O)c1cc(C=O)ccc1OCCCl + Cl,-110.9,-107.2
CCOc1ccc(CCc2c(CO)cccc2NO)nn1 -> CCOc1ccc(CCc2c(C=O)cccc2NO)nn1 + [H][H],56.3,18.8
CCOc1ccc(CCc2c(CO)cccc2NO)nn1 + ClCl -> OCc1cccc(NO)c1CCc1ccc(OCCCl)nn1 + Cl,-107.3,-104.5
CCOc1ccc(CCc2c(CO)cccc2NO)nn1 + ClCl -> CC(Cl)Oc1ccc(CCc2c(CO)cccc2NO)nn1 + Cl,-126.1,-122.3
CCOc1ccc(CCc2c(CO)cccc2NO)nn1 + ClCl -> CCOc1ccc(CCc2c(CO)ccc(Cl)c2NO)nn1 + Cl,-115.9,-112.5
CCOc1ccc(CCc2c(CO)cccc2NO)nn1 + ClCl -> CCOc1ccc(CCc2c(NO)ccc(Cl)c2CO)nn1 + Cl,-113.7,-115.4
CCOc1ccc(CCc2c(CO)cccc2NO)nn1 + O[N+](=O)[O-] -> CCOc1nnc(CCc2c(CO)cccc2NO)cc1[N+](=O)[O-] + O,-86.6,-85.2
CCOc1ccc(CCc2c(CO)cccc2NO)nn1 + O[N+](=O)[O-] -> CCOc1cc([N+](=O)[O-])c(CCc2c(CO)cccc2NO)nn1 + O,-104.4,-94.8
CCOc1ccc(CCc2c(CO)cccc2NO)nn1 + C -> CCOc1ccc(CCc2c(C)cccc2NO)nn1 + CO,30.1,16.2
CCOc1ccc(F)c(NOC(C)C)c1 + O[N+](=O)[O-] -> CCOc1cc(NOC(C)C)c(F)cc1[N+](=O)[O-] + O,-106.3,-99.6
CCOc1ccc(F)c(NOC(C)C)c1 + ClCl -> CCOc1ccc(F)c(NOC(C)CCl)c1 + Cl,-113.9,-110.1
CCOc1ccc(F)c(NOC(C)C)c1 + ClCl -> CCOc1cc(NOC(C)C)c(F)cc1Cl + Cl,-113.5,-110.6
CCOc1ccc(F)c(NOC(C)C)c1 + ClCl -> CC(C)ONc1cc(OCCCl)ccc1F + Cl,-113.1,-110.3
CCOc1ccc(F)c(NOC(C)C)c1 + ClCl -> CCOc1ccc(F)c(NOC(C)C)c1Cl + Cl,-102.2,-98.7
CCOc1ccc(F)c(NOC(C)C)c1 + O[N+](=O)[O-] -> CCOc1ccc(F)c(NOC(C)C)c1[N+](=O)[O-] + O,-96.8,-88.8
CCOc1ccc(F)c(NOC(C)C)c1 + C -> CC + COc1ccc(F)c(NOC(C)C)c1,25.0,21.0
CCOc1ccc(N(C)CO)cc1C -> CCOc1ccc(N(C)C=O)cc1C + [H][H],2.2,-34.8
CCOc1ccc(N(C)CO)cc1C + O[N+](=O)[O-] -> CCOc1ccc(N(C)CO)c([N+](=O)[O-])c1C + O,-114.0,-109.2
CCOc1ccc(N(C)CO)cc1C + C -> CC + COc1ccc(N(C)CO)cc1C,19.4,16.8
CCOc1ccc(N(C)CO)cc1C + ClCl -> CCOc1cc(Cl)c(N(C)CO)cc1C + Cl,-123.8,-119.9
CCOc1ccc(N(C)CO)cc1C + ClCl -> Cc1cc(N(C)CO)ccc1OC(C)Cl + Cl,-137.7,-134.3
CCOc1ccc(N(C)CO)cc1C + ClCl -> CCOc1ccc(N(CO)CCl)cc1C + Cl,-139.4,-136.4
CCOc1ccc(N(C)CO)cc1C + O[N+](=O)[O-] -> CCOc1cc([N+](=O)[O-])c(N(C)CO)cc1C + O,-115.5,-104.9
CCOc1ccc(N(C)CO)cc1C + ClCl -> CCOc1ccc(N(C)CO)c(Cl)c1C + Cl,-121.1,-117.6
CCOc1ccc(NC(=O)OCc2cccnn2)nc1 + ClCl -> CCOc1cnc(NC(=O)OCc2cccnn2)cc1Cl + Cl,-117.2,-111.9
CCOc1ccc(NC(=O)OCc2cccnn2)nc1 + ClCl -> CCOc1ccc(NC(=O)OC(Cl)c2cccnn2)nc1 + Cl,-114.6,-111.1
CCOc1ccc(NC(=O)OCc2cccnn2)nc1 + O[N+](=O)[O-] -> CCOc1ccc(NC(=O)OCc2nnccc2[N+](=O)[O-])nc1 + O,-100.2,-89.1
CCOc1ccc(NC(=O)OCc2cccnn2)nc1 + O[N+](=O)[O-] -> CCOc1ccc(NC(=O)OCc2cc([N+](=O)[O-])cnn2)nc1 + O,-108.0,-100.9
CCOc1ccc(NC(=O)OCc2cccnn2)nc1 + C -> CCOc1ccc(NC(=O)OC)nc1 + Cc1cccnn1,10.6,-4.7
CCOc1ccc(NC(=O)OCc2cccnn2)nc1 + C -> CC + COc1ccc(NC(=O)OCc2cccnn2)nc1,21.4,19.6
CCOc1ccc(NC(=O)OCc2cccnn2)nc1 + O -> CCOc1ccc(N)nc1 + O=C(O)OCc1cccnn1,23.7,15.6
CCOc1ccc(NC(=O)OCc2cccnn2)nc1 + O -> CCOc1ccc(NC(=O)O)nc1 + OCc1cccnn1,4.1,-5.0